Enthalpies of homolysis of aminomethylcyclobutane, NCC1CCC1 (calculated, gas phase, 298.15 K, ±1.8 kJ/mol)

bond	radicals formed	enthalpy of homolysis (kJ/mol)
C-H	NCC1[CH]CC1 + hydrogen atom, [H]	418.7
C-H	NCC1C[CH]C1 + hydrogen atom, [H]	417.4
N-H	[NH]CC1CCC1 + hydrogen atom, [H]	415.9
C-H	NC[C]1CCC1 + hydrogen atom, [H]	413.8
C-H	N[CH]C1CCC1 + hydrogen atom, [H]	382.9
C-N	amino radical, [NH2] + [CH2]C1CCC1	354.1
C-C	[CH2]N + [CH]1CCC1	347.5